Computed bond dissociation enthalpies (gas phase, 298.15 K, some bonds left out, machine-learned potential, ±2 kJ/mol)

**CC(C)(C)c1nnno1**

bond: radicals formed; bond dissociation enthalpy (kJ/mol)
C-H: [CH2]C(C)(C)c1nnno1 + hydrogen atom ([H]); 432.4
C-C: methyl radical ([CH3]) + C[C](C)c1nnno1; 324.6

**CC(C)(C)n1cc(C(=O)n2cnnn2)nn1**

C-H: CC(C)(C)n1cc(C(=O)n2[c]nnn2)nn1 + hydrogen atom ([H]); 509.5
C-H: CC(C)(C)n1[c]c(C(=O)n2cnnn2)nn1 + hydrogen atom ([H]); 505.1
C-C: CC(C)(C)n1c[c]nn1 + O=[C]n1cnnn1; 476.8
C-N: tert-butyl radical (C[C](C)C) + O=C(C1=C[N]N=N1)n1cnnn1; 435.4
C-H: [CH2]C(C)(C)n1cc(C(=O)n2cnnn2)nn1 + hydrogen atom ([H]); 432.5
C-N: CC(C)(C)n1cc([C]=O)nn1 + C1=NN=N[N]1; 408.2
C-C: methyl radical ([CH3]) + C[C](C)n1cc(C(=O)n2cnnn2)nn1; 350.5

**CC(C)(C)n1ccnn1**

C-H: CC(C)(C)n1[c]cnn1 + hydrogen atom ([H]); 501.9
C-H: CC(C)(C)n1c[c]nn1 + hydrogen atom ([H]); 498.9
C-H: [CH2]C(C)(C)n1ccnn1 + hydrogen atom ([H]); 431.0
C-N: tert-butyl radical (C[C](C)C) + C1=CN=N[N]1; 400.3
C-C: methyl radical ([CH3]) + C[C](C)n1ccnn1; 348.6

**CC(C)(C)n1cncn1**

C-H: CC(C)(C)n1cn[c]n1 + hydrogen atom ([H]); 494.5
C-H: CC(C)(C)n1[c]ncn1 + hydrogen atom ([H]); 491.6
C-H: [CH2]C(C)(C)n1cncn1 + hydrogen atom ([H]); 432.0
C-N: tert-butyl radical (C[C](C)C) + C1=NC=N[N]1; 404.5
C-C: methyl radical ([CH3]) + C[C](C)n1cncn1; 350.9

**CC(C)(C)n1cnnn1**

C-H: CC(C)(C)n1[c]nnn1 + hydrogen atom ([H]); 502.2
C-H: [CH2]C(C)(C)n1cnnn1 + hydrogen atom ([H]); 432.6
C-N: tert-butyl radical (C[C](C)C) + C1=NN=N[N]1; 417.2
C-C: methyl radical ([CH3]) + C[C](C)n1cnnn1; 353.3

**CC(C)(C)n1ncc(C=Nc2ccccc2NN)n1**

C-H: CC(C)(C)n1n[c]c(C=Nc2ccccc2NN)n1 + hydrogen atom ([H]); 502.5
C-C: CC(C)(C)n1n[c]cn1 + [CH]=Nc1ccccc1NN; 480.7
C-H: CC(C)(C)n1ncc(C=Nc2c[c]ccc2NN)n1 + hydrogen atom ([H]); 474.7
C-H: CC(C)(C)n1ncc(C=Nc2ccc[c]c2NN)n1 + hydrogen atom ([H]); 472.6
C-H: CC(C)(C)n1ncc(C=Nc2cc[c]cc2NN)n1 + hydrogen atom ([H]); 471.8
C-H: CC(C)(C)n1ncc(C=Nc2[c]cccc2NN)n1 + hydrogen atom ([H]); 470.8
C-H: [CH2]C(C)(C)n1ncc(C=Nc2ccccc2NN)n1 + hydrogen atom ([H]); 433.7
C-H: CC(C)(C)n1ncc([C]=Nc2ccccc2NN)n1 + hydrogen atom ([H]); 418.1
C-N: CC(C)(C)n1ncc(C=[N])n1 + NNc1[c]cccc1; 398.2
C-N: tert-butyl radical (C[C](C)C) + NNc1ccccc1N=CC1=N[N]N=C1; 380.3
C-N: CC(C)(C)n1ncc(C=Nc2[c]cccc2)n1 + [NH]N; 359.7
C-C: methyl radical ([CH3]) + C[C](C)n1ncc(C=Nc2ccccc2NN)n1; 342.0
N-H: CC(C)(C)n1ncc(C=Nc2ccccc2N[NH])n1 + hydrogen atom ([H]); 332.3
N-H: CC(C)(C)n1ncc(C=Nc2ccccc2[N]N)n1 + hydrogen atom ([H]); 329.8
N-N: CC(C)(C)n1ncc(C=Nc2ccccc2[NH])n1 + amino radical ([NH2]); 225.4

**CC(C)(C)n1nccc1C(N)OC(F)(F)F**

C-F: CC(C)(C)n1nccc1C(N)O[C](F)F + fluorine atom ([F]); 534.4
C-H: CC(C)(C)n1nc[c]c1C(N)OC(F)(F)F + hydrogen atom ([H]); 503.2
C-H: CC(C)(C)n1n[c]cc1C(N)OC(F)(F)F + hydrogen atom ([H]); 489.5
N-H: CC(C)(C)n1nccc1C([NH])OC(F)(F)F + hydrogen atom ([H]); 439.0
C-O: CC(C)(C)n1nccc1C(N)[O] + F[C](F)F; 435.8
C-C: CC(C)(C)n1[c]ccn1 + N[CH]OC(F)(F)F; 430.7
C-H: [CH2]C(C)(C)n1nccc1C(N)OC(F)(F)F + hydrogen atom ([H]); 423.6
C-H: CC(C)(C)n1nccc1[C](N)OC(F)(F)F + hydrogen atom ([H]); 384.2
C-N: tert-butyl radical (C[C](C)C) + NC(OC(F)(F)F)C1=CC=N[N]1; 381.3
C-O: CC(C)(C)n1nccc1[CH]N + [O]C(F)(F)F; 358.8
C-C: methyl radical ([CH3]) + C[C](C)n1nccc1C(N)OC(F)(F)F; 346.6
C-N: CC(C)(C)n1nccc1[CH]OC(F)(F)F + amino radical ([NH2]); 335.7

**CC(C)(C)n1nccn1**

C-H: CC(C)(C)n1n[c]cn1 + hydrogen atom ([H]); 499.6
C-H: [CH2]C(C)(C)n1nccn1 + hydrogen atom ([H]); 434.4
C-C: methyl radical ([CH3]) + C[C](C)n1nccn1; 343.9